## Enthalpies of homolysis (calculated, gas phase, 298.15 K, from a machine-learned potential, ±2 kJ/mol)

### O=[N+]([O-])c1ccc(C=CC=CC2CO2)cc1

bond: radicals formed, enthalpy of homolysis (kJ/mol)
- C-C: O=[N+]([O-])c1cc[c]cc1 + [CH]=CC=CC1CO1, 500.7
- C-C: [CH]=Cc1ccc([N+](=O)[O-])cc1 + [CH]=CC1CO1, 497.3
- C-H: O=[N+]([O-])c1[c]cc(C=CC=CC2CO2)cc1 + [H], 483.5
- C-H: O=[N+]([O-])c1c[c]c(C=CC=CC2CO2)cc1 + [H], 475.6
- C-H: O=[N+]([O-])c1ccc(C=CC=[C]C2CO2)cc1 + [H], 462.7
- C-C: [CH]=CC=Cc1ccc([N+](=O)[O-])cc1 + [CH]1CO1, 456.7
- C-H: O=[N+]([O-])c1ccc([C]=CC=CC2CO2)cc1 + [H], 437.2
- C-H: O=[N+]([O-])c1ccc(C=CC=CC2[CH]O2)cc1 + [H], 433.7
- C-H: O=[N+]([O-])c1ccc(C=[C]C=CC2CO2)cc1 + [H], 425.7
- C-H: O=[N+]([O-])c1ccc(C=C[C]=CC2CO2)cc1 + [H], 409.6
- C-H: O=[N+]([O-])c1ccc(C=CC=C[C]2CO2)cc1 + [H], 353.9
- C-N: O=[N+][O-] + [c]1ccc(C=CC=CC2CO2)cc1, 310.0

### CC(=CC(C)(C)C)c1ccc(N)cc1

- C-H: CC(=CC(C)(C)C)c1c[c]c(N)cc1 + [H], 473.2
- C-H: CC(=CC(C)(C)C)c1[c]cc(N)cc1 + [H], 467.3
- C-C: C[C]=CC(C)(C)C + Nc1cc[c]cc1, 456.8
- C-H: CC(=[C]C(C)(C)C)c1ccc(N)cc1 + [H], 442.7
- C-N: CC(=CC(C)(C)C)c1cc[c]cc1 + [NH2], 435.0
- C-H: [CH2]C(C)(C)C=C(C)c1ccc(N)cc1 + [H], 421.8
- C-C: [CH]=C(C)c1ccc(N)cc1 + C[C](C)C, 391.8
- N-H: CC(=CC(C)(C)C)c1ccc([NH])cc1 + [H], 373.1
- C-C: [CH3] + CC(C)(C)C=[C]c1ccc(N)cc1, 366.8
- C-H: [CH2]C(=CC(C)(C)C)c1ccc(N)cc1 + [H], 363.7
- C-C: C[C](C)C=C(C)c1ccc(N)cc1 + [CH3], 289.1

### CS(=O)(=O)CCCCl

- C-H: [CH2]S(=O)(=O)CCCCl + [H], 438.1
- C-H: CS(=O)(=O)[CH]CCCl + [H], 422.6
- C-H: CS(=O)(=O)CC[CH]Cl + [H], 410.6
- C-H: CS(=O)(=O)C[CH]CCl + [H], 409.0
- C-C: [CH2]S(C)(=O)=O + [CH2]CCl, 387.3
- C-C: [CH2]CS(C)(=O)=O + [CH2]Cl, 367.8
- C-Cl: [CH2]CCS(C)(=O)=O + [Cl], 356.9
- C-S: C[S](=O)=O + [CH2]CCCl, 303.2
- C-S: [CH3] + O=[S](=O)CCCCl, 301.1

### CC(=O)NCCCN(C)C

- N-H: CC(=O)[N]CCCN(C)C + [H], 455.1
- C-H: CC(=O)NC[CH]CN(C)C + [H], 414.5
- C-H: [CH2]C(=O)NCCCN(C)C + [H], 410.8
- C-N: CC([NH])=O + [CH2]CCN(C)C, 409.2
- C-N: C[C]=O + CN(C)CCC[NH], 409.2
- C-H: [CH2]N(C)CCCNC(C)=O + [H], 390.1
- C-H: CC(=O)NCC[CH]N(C)C + [H], 387.9
- C-H: CC(=O)N[CH]CCN(C)C + [H], 382.8
- C-C: [CH3] + CN(C)CCCN[C]=O, 366.6
- C-C: [CH2]NC(C)=O + [CH2]CN(C)C, 355.9
- C-C: [CH2]CNC(C)=O + [CH2]N(C)C, 350.3
- C-N: [CH2]CCNC(C)=O + C[N]C, 339.9
- C-N: C[N]CCCNC(C)=O + [CH3], 326.7